# Calculated geometry and vibrations of O=C(O)[C@H](c1ccc(/C=N\C2CSC2)cc1)C(F)F, C13H13F2NO2S (isolated molecules, Å, at the energy minimum)

32
O=C(O)[C@H](c1ccc(/C=N\C2CSC2)cc1)C(F)F C13H13F2NO2S
O -2.1583 3.5046 -2.3069
C -1.2179 2.8400 -2.6557
O -1.1981 2.1155 -3.7834
C 0.0611 2.6884 -1.8651
C -0.1017 1.6422 -0.7827
C 0.9104 0.7106 -0.5672
C 0.7980 -0.2365 0.4423
C -0.3329 -0.2674 1.2602
C -0.5199 -1.2285 2.3727
N -0.2275 -2.4668 2.4543
C 0.3561 -3.1776 1.3403
C -0.1217 -4.6336 1.2381
S 1.5625 -5.1802 0.7591
C 1.8398 -3.5369 1.5227
C -1.3294 0.6907 1.0599
C -1.2254 1.6292 0.0434
C 0.4300 4.0352 -1.2684
F 1.6001 3.9193 -0.5957
F 0.6317 4.9280 -2.2703
H -2.0566 2.2416 -4.2089
H 0.8668 2.3991 -2.5381
H 1.7973 0.7324 -1.1858
H 1.6082 -0.9307 0.6102
H -1.0119 -0.8043 3.2472
H 0.2115 -2.6814 0.3778
H -0.3976 -5.0266 2.2136
H -0.8953 -4.8410 0.5047
H 2.0998 -3.6325 2.5750
H 2.5640 -2.9106 1.0081
H -2.1991 0.6936 1.7042
H -2.0168 2.3505 -0.1093
H -0.3272 4.4337 -0.5965

Frequencies (harmonic, cm-1): 14, 33, 44, 52, 57, 77, 90, 105, 121, 144, 169, 198, 280, 281, 320, 349, 376, 383, 414, 471, 498, 520, 535, 570, 584, 607, 642, 665, 693, 712, 727, 747, 760, 831, 850, 856, 864, 896, 913, 942, 970, 980, 985, 997, 1034, 1040, 1064, 1087, 1094, 1122, 1136, 1151, 1175, 1194, 1202, 1206, 1220, 1222, 1234, 1277, 1287, 1316, 1328, 1352, 1368, 1382, 1408, 1419, 1435, 1457, 1476, 1497, 1549, 1616, 1659, 1685, 1812, 3045, 3071, 3082, 3093, 3102, 3126, 3136, 3152, 3177, 3186, 3197, 3211, 3761
Zero-point energy: 641 kJ/mol
Entropy at 298.15 K (vibrations below 60 cm^-1 counted as 60): 578.8 J/(mol K)
Rotational constants (GHz): 0.740, 0.127, 0.126